## Electron affinities of radicals, calculated (gas phase, 298.15 K, from a machine-learned potential, ±0.03 eV)

radical	anion	electron affinity (eV)
CCC12CCCCC1([N]C(C)=O)CCC2O	CCC12CCCCC1([N-]C(C)=O)CCC2O	3.186
[CH2]C(=O)NC12CCCCC1(CC)C(O)CC2	[CH2-]C(=O)NC12CCCCC1(CC)C(O)CC2	2.011
CCC12CCCCC1(NC(C)=O)CCC2[O]	CCC12CCCCC1(NC(C)=O)CCC2[O-]	2.902